Geometry, calculated (gas phase, Å, at the energy minimum)

38
C10H24N3P
C -1.357 2.088 0.030
H -0.902 -2.959 2.131
N -0.602 -0.240 -1.937
H -2.171 1.721 -0.595
C 1.317 -1.620 -1.864
H -1.359 -0.663 3.221
C -0.314 -0.349 3.199
C 0.171 -2.795 2.012
H -2.187 -0.358 1.193
C 1.082 2.184 0.454
H -0.367 -1.852 -3.266
H 0.164 -0.707 4.112
P 0.616 -1.029 1.766
H 0.536 -3.384 1.171
C 0.133 0.179 -0.761
H -1.491 1.697 1.039
H -1.908 -1.835 0.539
H 1.940 -1.681 -2.753
H 1.149 2.238 -2.331
C -0.179 -1.613 -2.220
C 0.015 1.715 -0.536
H 0.944 3.246 0.665
C 1.545 -0.294 -1.120
H -0.594 2.252 -2.553
H -1.440 3.174 0.086
H 1.024 1.646 1.401
H -0.717 -2.344 -1.606
H -1.595 -0.206 -1.747
N -0.342 -0.604 0.431
C 0.203 2.478 -1.849
H 1.997 0.441 -1.783
H 2.087 2.050 0.055
N -1.740 -0.843 0.425
H -0.265 0.740 3.199
H 2.182 -0.399 -0.247
H 0.667 -3.150 2.916
H 1.562 -2.474 -1.233
H 0.197 3.550 -1.643
SMILES: CP(C)N(N)[C@@]1(C(C)(C)C)CCCN1

24
C8H13N2P
C 1.446 -1.102 -0.487
H -0.123 -3.850 1.711
H -1.472 1.383 -2.569
C -1.273 2.159 -1.832
H -2.142 2.288 -1.188
H 0.931 2.917 1.115
C -0.305 -1.850 0.983
N -0.390 0.411 0.076
C 1.512 -3.345 0.420
H 0.372 4.013 -0.152
H -1.439 0.491 1.765
H 1.998 -4.305 0.506
C 2.061 -2.337 -0.369
C 0.160 3.074 0.362
H -2.281 -0.061 0.475
C 0.327 -3.087 1.091
H -0.817 3.138 0.841
H -1.226 -1.692 1.522
N -1.597 0.627 0.772
H -1.075 3.091 -2.363
H 2.985 -2.511 -0.902
P 0.214 1.719 -0.864
C 0.244 -0.835 0.191
H 1.891 -0.336 -1.103
SMILES: CP(C)N(N)c1ccccc1

23
C7H12N3P
N 2.013 1.646 -1.996
C 3.093 0.856 -1.971
C 0.956 1.289 -1.277
C 3.142 -0.308 -1.226
H 0.515 -1.349 1.697
H -2.833 -1.394 0.548
C 0.898 0.125 -0.483
H -2.938 1.338 2.248
H -0.060 -2.180 0.408
N -0.238 -1.390 1.019
C -2.937 -0.524 -0.100
H 3.936 1.176 -2.568
P -1.681 0.746 0.284
H 2.072 -1.592 0.110
H 4.031 -0.922 -1.230
C 2.036 -0.684 -0.472
H -1.206 1.538 2.522
H -3.925 -0.085 0.041
H 0.102 1.950 -1.320
N -0.244 -0.203 0.257
H -2.845 -0.827 -1.142
C -1.960 0.885 2.084
H -1.928 -0.091 2.567
SMILES: CP(C)N(N)c1cccnc1

35
C11H15N4O2PS2
H 0.785 -3.523 2.046
C 0.282 2.048 -2.231
H 2.408 -2.928 1.597
H -1.641 1.071 -2.256
C -0.587 -1.553 -0.641
C 1.508 -2.718 2.174
H 2.115 3.117 -1.910
O -2.813 1.879 1.680
H 1.862 -1.168 -1.582
C 2.218 -0.048 1.790
C -1.870 -1.170 -0.293
H -0.498 2.812 1.483
P 0.757 -1.125 1.683
S -2.622 1.232 0.425
N 0.631 -1.299 -0.032
N -2.248 -0.335 0.788
H 3.055 -0.472 1.237
H 2.488 0.055 2.841
H 1.768 -2.662 3.231
S -0.691 -2.467 -2.100
C 1.194 2.767 -1.464
H -3.866 -1.464 -1.174
C -0.261 2.601 0.450
C -0.909 1.607 -1.668
H 1.707 -2.694 -0.987
H 0.490 1.844 -3.272
N 1.792 -1.714 -0.730
O -3.637 1.193 -0.575
H -1.630 -0.385 1.592
C 0.919 3.053 -0.130
C -1.163 1.880 -0.325
H 1.620 3.630 0.457
C -2.805 -1.659 -1.239
N -2.331 -2.341 -2.259
H 1.974 0.935 1.394
SMILES: CP(C)N(N)c1sncc1NS(=O)(=O)c1ccccc1